A relaxed molecule: calculated positions (Å); atoms in the order of the SMILES, hydrogens last

## CC(=O)CCOC(=O)/C=C\C(F)F

{"atoms": ["C", "C", "O", "C", "C", "O", "C", "O", "C", "C", "C", "F", "F", "H", "H", "H", "H", "H", "H", "H", "H", "H", "H"],
 "positions": [[0.719, 3.825, -1.519], [-0.411, 2.834, -1.434], [-1.382, 2.896, -2.156], [-0.274, 1.745, -0.393], [-1.412, 0.751, -0.47], [-1.342, -0.187, 0.62], [-0.457, -1.182, 0.474], [0.26, -1.307, -0.49], [-0.507, -2.071, 1.659], [0.231, -3.17, 1.833], [1.247, -3.729, 0.892], [2.459, -3.713, 1.515], [0.942, -5.036, 0.665], [0.913, 4.26, -0.539], [1.629, 3.311, -1.829], [0.476, 4.603, -2.234], [-0.249, 2.214, 0.593], [0.686, 1.242, -0.528], [-1.394, 0.21, -1.412], [-2.37, 1.244, -0.358], [-1.211, -1.776, 2.425], [0.115, -3.747, 2.741], [1.333, -3.214, -0.055]]}